# Enthalpies of homolysis (computed, isolated molecules, 298.15 K, machine-learned potential, ±2 kJ/mol)

## CN(C)COc1cccc(S(C)(=O)=O)c1

bond: radicals formed, enthalpy of homolysis (kJ/mol)
- C-O: [CH2]N(C)C + CS(=O)(=O)c1cccc([O])c1, 276.0
- C-S: CN(C)COc1cccc([S](=O)=O)c1 + methyl radical ([CH3]), 299.9
- C-N: methyl radical ([CH3]) + C[N]COc1cccc(S(C)(=O)=O)c1, 337.8
- C-N: C[N]C + [CH2]Oc1cccc(S(C)(=O)=O)c1, 345.7
- C-S: CN(C)COc1c[c]ccc1 + C[S](=O)=O, 348.8
- C-H: CN(C)[CH]Oc1cccc(S(C)(=O)=O)c1 + hydrogen atom ([H]), 394.0
- C-H: [CH2]N(C)COc1cccc(S(C)(=O)=O)c1 + hydrogen atom ([H]), 394.2
- C-O: CN(C)C[O] + CS(=O)(=O)c1c[c]ccc1, 429.0
- C-H: [CH2]S(=O)(=O)c1cccc(OCN(C)C)c1 + hydrogen atom ([H]), 436.4
- C-H: CN(C)COc1c[c]cc(S(C)(=O)=O)c1 + hydrogen atom ([H]), 472.6
- C-H: CN(C)COc1[c]ccc(S(C)(=O)=O)c1 + hydrogen atom ([H]), 473.0
- C-H: CN(C)COc1[c]c(S(C)(=O)=O)ccc1 + hydrogen atom ([H]), 477.3
- C-H: CN(C)COc1cc[c]c(S(C)(=O)=O)c1 + hydrogen atom ([H]), 482.8

## 2-phosphonofuran (O=P(O)(O)c1ccco1)

- C-P: O=[P](O)O + [c]1ccco1, 454.4
- O-H: [O]P(=O)(O)c1ccco1 + hydrogen atom ([H]), 471.2
- C-H: O=P(O)(O)c1cc[c]o1 + hydrogen atom ([H]), 501.0
- C-H: O=P(O)(O)c1c[c]co1 + hydrogen atom ([H]), 503.5
- O-P: O=[P](O)c1ccco1 + hydroxyl radical ([OH]), 505.8
- C-H: O=P(O)(O)c1[c]cco1 + hydrogen atom ([H]), 506.7